Bond dissociation enthalpies of CC(C)(C)C(N)C(=O)NCCc1ccccc1, computed (isolated molecules, 298.15 K, machine-learned potential, ±0.6 kcal/mol)

| bond | radicals formed | bond dissociation enthalpy (kcal/mol) |
| --- | --- | --- |
| C-C | C[C](C)C + N[CH]C(=O)NCCc1ccccc1 | 69.7 |
| C-C | [CH2]NC(=O)C(N)C(C)(C)C + [CH2]c1ccccc1 | 72.5 |
| C-N | CC(C)(C)[CH]C(=O)NCCc1ccccc1 + [NH2] | 82.6 |
| C-C | CC(C)(C)[CH]N + O=[C]NCCc1ccccc1 | 82.7 |
| C-C | [CH3] + C[C](C)C(N)C(=O)NCCc1ccccc1 | 86.1 |
| C-H | CC(C)(C)[C](N)C(=O)NCCc1ccccc1 + [H] | 86.8 |
| C-H | CC(C)(C)C(N)C(=O)NC[CH]c1ccccc1 + [H] | 91.7 |
| C-H | CC(C)(C)C(N)C(=O)N[CH]Cc1ccccc1 + [H] | 93.4 |
| C-N | CC(C)(C)C(N)[C]=O + [NH]CCc1ccccc1 | 98.8 |
| C-N | CC(C)(C)C(N)C([NH])=O + [CH2]Cc1ccccc1 | 99.6 |
| N-H | CC(C)(C)C([NH])C(=O)NCCc1ccccc1 + [H] | 100.0 |
| C-H | [CH2]C(C)(C)C(N)C(=O)NCCc1ccccc1 + [H] | 102.4 |
| C-C | [CH2]CNC(=O)C(N)C(C)(C)C + [c]1ccccc1 | 105.3 |
| N-H | CC(C)(C)C(N)C(=O)[N]CCc1ccccc1 + [H] | 109.7 |
| C-H | CC(C)(C)C(N)C(=O)NCCc1[c]cccc1 + [H] | 112.3 |
| C-H | CC(C)(C)C(N)C(=O)NCCc1c[c]ccc1 + [H] | 112.5 |
| C-H | CC(C)(C)C(N)C(=O)NCCc1cc[c]cc1 + [H] | 112.9 |